## Reaction enthalpies from bond strengths, calculated (isolated molecules, 298.15 K, bond dissociation enthalpies in kJ/mol, ±2 kJ/mol)

O=C(O)c1ccc(CO)cc1 + BrBr (bromine) -> OCBr + O=C(O)c1ccc(Br)cc1; broken C-C in O=C(O)c1ccc(CO)cc1 415.4, Br-Br in BrBr (bromine) 192.5; formed C-Br in OCBr 287.5, C-Br in O=C(O)c1ccc(Br)cc1 342.9; ΔH 607.9 - 630.4 = -22.5 kJ/mol

O=S(=O)(CC1CC1)NCc1ccccc1 + Cl (hydrogen chloride) -> O=S(=O)(CCl)NCc1ccccc1 + C1CC1 (cyclopropane); broken C-C in O=S(=O)(CC1CC1)NCc1ccccc1 427.3, Cl-H in Cl (hydrogen chloride) 431.1; formed C-Cl in O=S(=O)(CCl)NCc1ccccc1 346.8, C-H in C1CC1 (cyclopropane) 454.7; ΔH 858.4 - 801.5 = 56.9 kJ/mol

CC(=O)NCP(C)C + [H][H] (hydrogen) -> CC=O (acetaldehyde) + CP(C)CN; broken C-N in CC(=O)NCP(C)C 395.5, H-H in [H][H] (hydrogen) 435.4; formed C-H in CC=O (acetaldehyde) 372.9, N-H in CP(C)CN 407.4; ΔH 830.9 - 780.3 = 50.6 kJ/mol